# Effects of one substituent (computed, gas phase, 298.15 K, ±2 kJ/mol)

## Bond dissociation enthalpy

substituent,molecule,product,bond dissociation enthalpy (kJ/mol)
acetoxy,CC(=O)Oc1ccc(CO)o1,CC(=O)Oc1[c]cc(CO)o1 + [H],506
acetamido,CC(=O)Nc1ccc(CO)o1,CC(=O)Nc1[c]cc(CO)o1 + [H],509
amino,Nc1ccc(CO)o1,Nc1[c]cc(CO)o1 + [H],504
isopropyl,CC(C)c1ccc(CO)o1,CC(C)c1[c]cc(CO)o1 + [H],501
methoxy,COc1ccc(CO)o1,COc1[c]cc(CO)o1 + [H],505
methyl,Cc1ccc(CO)o1,Cc1[c]cc(CO)o1 + [H],501
dimethylamino,CN(C)c1ccc(CO)o1,CN(C)c1[c]cc(CO)o1 + [H],504
methoxycarbonyl,COC(=O)c1ccc(CO)o1,COC(=O)c1[c]cc(CO)o1 + [H],505

substituent,molecule,product,bond dissociation enthalpy (kJ/mol)
phenoxy,CS(=O)(=O)CPOc1ccccc1,CS(=O)(=O)C[P]Oc1ccccc1 + [H],322
dimethylphosphino,CP(C)PCS(C)(=O)=O,CP(C)[P]CS(C)(=O)=O + [H],332
2-thienyl,CS(=O)(=O)CPc1cccs1,CS(=O)(=O)C[P]c1cccs1 + [H],321
4-pyridyl,CS(=O)(=O)CPc1ccncc1,CS(=O)(=O)C[P]c1ccncc1 + [H],329
H,CS(=O)(=O)CP,CS(=O)(=O)C[PH] + [H],345
2-hydroxyethyl,CS(=O)(=O)CPCCO,CS(=O)(=O)C[P]CCO + [H],342

## Deprotonation enthalpy

substituent,molecule,product,deprotonation enthalpy (kJ/mol)
trifluoromethyl,NC(C(=O)OCC1CC1)C(F)(F)F,[NH-]C(C(=O)OCC1CC1)C(F)(F)F,1568
methyl,CC(N)C(=O)OCC1CC1,CC([NH-])C(=O)OCC1CC1,1609
methoxy,COC(N)C(=O)OCC1CC1,COC([NH-])C(=O)OCC1CC1,1585
methoxycarbonyl,COC(=O)C(N)C(=O)OCC1CC1,COC(=O)C([NH-])C(=O)OCC1CC1,1596
ethyl,CCC(N)C(=O)OCC1CC1,CCC([NH-])C(=O)OCC1CC1,1619
cyano,N#CC(N)C(=O)OCC1CC1,N#CC([NH-])C(=O)OCC1CC1,1549
aminomethyl,NCC(N)C(=O)OCC1CC1,[NH-]C(CN)C(=O)OCC1CC1,1602
ethynyl,C#CC(N)C(=O)OCC1CC1,C#CC([NH-])C(=O)OCC1CC1,1586